# Computed geometry and vibrations (isolated molecules, Å, at the energy minimum)

## N#Cc1nnncc1NS(=O)(=O)[C@H]1SCC[C@H]2CCCC[C@H]21, C13H17N5O2S2

Harmonic vibrations (cm^-1): 16, 21, 30, 78, 96, 102, 120, 136, 160, 163, 190, 198, 230, 274, 275, 280, 306, 312, 320, 355, 362, 370, 421, 466, 482, 495, 508, 522, 564, 583, 598, 608, 629, 649, 672, 692, 728, 775, 787, 806, 810, 824, 846, 862, 866, 910, 922, 928, 958, 965, 976, 986, 1010, 1044, 1063, 1070, 1102, 1111, 1117, 1122, 1152, 1174, 1191, 1204, 1215, 1222, 1236, 1264, 1279, 1286, 1298, 1316, 1324, 1342, 1358, 1365, 1370, 1376, 1384, 1391, 1393, 1409, 1419, 1421, 1458, 1471, 1483, 1490, 1498, 1503, 1513, 1579, 1587, 2285, 2992, 3009, 3020, 3023, 3026, 3033, 3036, 3042, 3052, 3071, 3082, 3086, 3094, 3103, 3114, 3224, 3523
Zero-point energy: 192.5 kcal/mol
Entropy at 298.15 K (vibrations below 60 cm^-1 counted as 60): 598.7 J/(mol K)
Rotational constants (GHz): 0.447, 0.162, 0.159

39
N#Cc1nnncc1NS(=O)(=O)[C@H]1SCC[C@H]2CCCC[C@H]21 C13H17N5O2S2
N 4.023 3.404 1.925
C 3.185 2.916 2.557
C 2.167 2.196 3.272
N 1.528 2.850 4.249
N 0.586 2.244 4.934
N 0.279 0.975 4.693
C 0.902 0.291 3.738
C 1.886 0.873 2.938
N 2.565 0.226 1.921
S 1.864 -0.915 0.928
O 1.304 -1.926 1.760
O 2.868 -1.197 -0.035
C 0.499 -0.027 0.194
S 1.146 1.361 -0.769
C -0.481 2.093 -1.080
C -1.411 1.115 -1.783
C -1.720 -0.129 -0.948
C -2.727 -1.043 -1.649
C -2.126 -1.757 -2.856
C -0.884 -2.543 -2.455
C 0.150 -1.648 -1.778
C -0.465 -0.942 -0.570
H 0.608 -0.740 3.614
H 3.244 0.788 1.419
H -0.032 0.381 1.062
H -0.904 2.431 -0.132
H -0.286 2.970 -1.695
H -0.972 0.841 -2.742
H -2.354 1.625 -1.997
H -2.174 0.220 -0.012
H -3.603 -0.461 -1.941
H -3.070 -1.796 -0.934
H -2.870 -2.423 -3.296
H -1.863 -1.031 -3.630
H -1.174 -3.342 -1.765
H -0.440 -3.025 -3.326
H 0.526 -0.908 -2.487
H 1.011 -2.240 -1.466
H -0.785 -1.710 0.143

## N#Cc1nnnn1[C@H](C#N)/C(Br)=C(\F)S(N)(=O)=O, C6H3BrFN7O2S

Harmonic vibrations (cm^-1): 22, 37, 44, 74, 85, 110, 116, 135, 154, 165, 205, 216, 221, 258, 311, 325, 345, 354, 431, 438, 467, 478, 496, 512, 565, 578, 597, 624, 636, 657, 697, 726, 777, 895, 919, 1000, 1004, 1091, 1093, 1100, 1160, 1194, 1242, 1253, 1291, 1331, 1357, 1455, 1462, 1513, 1601, 1677, 2306, 2309, 3095, 3517, 3647
Zero-point energy: 72.0 kcal/mol
Entropy at 298.15 K (vibrations below 60 cm^-1 counted as 60): 561.1 J/(mol K)
Rotational constants (GHz): 0.501, 0.259, 0.229

21
N#Cc1nnnn1[C@H](C#N)/C(Br)=C(\F)S(N)(=O)=O C6H3BrFN7O2S
N 1.831 -1.752 0.232
C 1.906 -0.826 -0.457
C 1.947 0.326 -1.289
N 3.019 0.831 -1.860
N 2.584 1.919 -2.535
N 1.311 2.083 -2.389
N 0.878 1.086 -1.605
C -0.528 0.940 -1.220
C -1.288 2.121 -1.642
N -1.969 3.003 -1.943
C -0.628 0.716 0.273
Br 0.069 2.084 1.327
C -1.144 -0.427 0.732
F -1.618 -1.319 -0.152
S -1.257 -1.088 2.389
N -0.505 -2.504 2.262
O -0.485 -0.243 3.223
O -2.634 -1.353 2.600
H -0.936 0.072 -1.738
H -1.030 -3.215 1.775
H 0.476 -2.454 2.017

## N#Cc1nnno1, C2N4O

Harmonic vibrations (cm^-1): 172, 174, 445, 509, 592, 682, 688, 740, 959, 1042, 1080, 1352, 1426, 1558, 2314
Zero-point energy: 19.6 kcal/mol
Entropy at 298.15 K (vibrations below 60 cm^-1 counted as 60): 309.9 J/(mol K)
Rotational constants (GHz): 10.725, 2.096, 1.754

7
N#Cc1nnno1 C2N4O
N -0.487 1.974 1.908
C -0.267 1.144 1.135
C -0.004 0.124 0.176
N 0.787 -0.890 0.327
N 0.678 -1.551 -0.879
N -0.103 -0.979 -1.665
O -0.605 0.177 -1.002

## N#Cc1nnns1, C2N4S

Harmonic vibrations (cm^-1): 159, 166, 427, 484, 509, 590, 657, 660, 741, 928, 1042, 1195, 1254, 1430, 2295
Zero-point energy: 17.9 kcal/mol
Entropy at 298.15 K (vibrations below 60 cm^-1 counted as 60): 319.9 J/(mol K)
Rotational constants (GHz): 5.943, 1.887, 1.432

7
N#Cc1nnns1 C2N4S
N -1.552 2.389 -0.362
C -0.906 1.443 -0.203
C -0.155 0.244 -0.033
N 1.079 0.227 0.418
N 1.542 -1.041 0.473
N 0.729 -1.954 0.093
S -0.737 -1.308 -0.386

## N#Cc1nnsc1CCCc1ccc2ccccc2c1, C16H13N3S

Harmonic vibrations (cm^-1): 19, 36, 44, 67, 88, 127, 137, 153, 188, 212, 252, 272, 314, 339, 399, 400, 416, 460, 475, 486, 497, 523, 534, 551, 571, 590, 624, 641, 659, 698, 710, 755, 779, 783, 808, 828, 836, 865, 886, 898, 912, 962, 968, 972, 982, 984, 998, 1039, 1058, 1078, 1147, 1159, 1163, 1176, 1197, 1201, 1233, 1242, 1275, 1290, 1292, 1317, 1334, 1361, 1373, 1386, 1397, 1400, 1423, 1474, 1482, 1490, 1495, 1508, 1527, 1550, 1622, 1647, 1681, 2288, 3032, 3035, 3042, 3078, 3087, 3091, 3161, 3163, 3176, 3181, 3183, 3194, 3207
Zero-point energy: 159.6 kcal/mol
Entropy at 298.15 K (vibrations below 60 cm^-1 counted as 60): 542.2 J/(mol K)
Rotational constants (GHz): 0.490, 0.294, 0.278

33
N#Cc1nnsc1CCCc1ccc2ccccc2c1 C16H13N3S
N -2.878 1.712 -0.255
C -1.767 1.922 -0.006
C -0.411 2.148 0.376
N 0.458 2.762 -0.488
N 1.634 2.903 -0.005
S 1.737 2.277 1.565
C 0.119 1.785 1.593
C -0.566 1.127 2.750
C 0.091 -0.174 3.233
C -0.257 -1.403 2.387
C 0.130 -1.260 0.941
C 1.501 -1.165 0.587
C 1.882 -0.940 -0.708
C 0.913 -0.797 -1.734
C 1.274 -0.533 -3.077
C 0.309 -0.387 -4.041
C -1.058 -0.499 -3.704
C -1.434 -0.759 -2.411
C -0.459 -0.917 -1.397
C -0.818 -1.159 -0.046
H -0.585 1.841 3.575
H -1.604 0.941 2.469
H 1.175 -0.041 3.270
H -0.234 -0.358 4.258
H -1.331 -1.586 2.454
H 0.243 -2.271 2.822
H 2.254 -1.264 1.360
H 2.930 -0.862 -0.966
H 2.322 -0.441 -3.328
H 0.593 -0.178 -5.063
H -1.809 -0.371 -4.470
H -2.480 -0.828 -2.144
H -1.871 -1.226 0.204